Calculated bond strengths (gas phase, 298.15 K, ±1.8 kJ/mol)

**C=CCC(C)C#N**

{"bond": "C-C", "radicals_formed": "C=CC[CH]C + [C]#N", "bond_dissociation_enthalpy_kj_per_mol": 501.4}
{"bond": "C-H", "radicals_formed": "[CH]=CCC(C)C#N + [H] (hydrogen atom)", "bond_dissociation_enthalpy_kj_per_mol": 465.1}
{"bond": "C-H", "radicals_formed": "C=[C]CC(C)C#N + [H] (hydrogen atom)", "bond_dissociation_enthalpy_kj_per_mol": 453.2}
{"bond": "C-H", "radicals_formed": "[CH2]C(C#N)CC=C + [H] (hydrogen atom)", "bond_dissociation_enthalpy_kj_per_mol": 431.6}
{"bond": "C-C", "radicals_formed": "[CH]=C (vinyl radical) + [CH2]C(C)C#N", "bond_dissociation_enthalpy_kj_per_mol": 426.4}
{"bond": "C-H", "radicals_formed": "C=CC[C](C)C#N + [H] (hydrogen atom)", "bond_dissociation_enthalpy_kj_per_mol": 377.8}
{"bond": "C-H", "radicals_formed": "C=C[CH]C(C)C#N + [H] (hydrogen atom)", "bond_dissociation_enthalpy_kj_per_mol": 364.2}
{"bond": "C-C", "radicals_formed": "C=CC[CH]C#N + [CH3] (methyl radical)", "bond_dissociation_enthalpy_kj_per_mol": 346.2}
{"bond": "C-C", "radicals_formed": "[CH2]C=C (allyl radical) + C[CH]C#N", "bond_dissociation_enthalpy_kj_per_mol": 279.6}

**OCPCCl**

{"bond": "O-H", "radicals_formed": "[O]CPCCl + [H] (hydrogen atom)", "bond_dissociation_enthalpy_kj_per_mol": 413.8}
{"bond": "C-H", "radicals_formed": "OCP[CH]Cl + [H] (hydrogen atom)", "bond_dissociation_enthalpy_kj_per_mol": 396.2}
{"bond": "C-H", "radicals_formed": "O[CH]PCCl + [H] (hydrogen atom)", "bond_dissociation_enthalpy_kj_per_mol": 372.9}
{"bond": "C-O", "radicals_formed": "[OH] (hydroxyl radical) + [CH2]PCCl", "bond_dissociation_enthalpy_kj_per_mol": 370.0}
{"bond": "P-H", "radicals_formed": "OC[P]CCl + [H] (hydrogen atom)", "bond_dissociation_enthalpy_kj_per_mol": 341.8}
{"bond": "C-Cl", "radicals_formed": "[CH2]PCO + [Cl] (chlorine atom)", "bond_dissociation_enthalpy_kj_per_mol": 326.8}
{"bond": "C-P", "radicals_formed": "OC[PH] + [CH2]Cl", "bond_dissociation_enthalpy_kj_per_mol": 296.6}
{"bond": "C-P", "radicals_formed": "[CH2]O + [PH]CCl", "bond_dissociation_enthalpy_kj_per_mol": 286.9}

**N#CC(O)CC(N)=O**

{"bond": "N-H", "radicals_formed": "N#CC(O)CC([NH])=O + [H] (hydrogen atom)", "bond_dissociation_enthalpy_kj_per_mol": 477.4}
{"bond": "C-C", "radicals_formed": "[C]#N + NC(=O)C[CH]O", "bond_dissociation_enthalpy_kj_per_mol": 468.5}
{"bond": "O-H", "radicals_formed": "N#CC([O])CC(N)=O + [H] (hydrogen atom)", "bond_dissociation_enthalpy_kj_per_mol": 462.6}
{"bond": "C-N", "radicals_formed": "N#CC(O)C[C]=O + [NH2] (amino radical)", "bond_dissociation_enthalpy_kj_per_mol": 428.1}
{"bond": "C-H", "radicals_formed": "N#CC(O)[CH]C(N)=O + [H] (hydrogen atom)", "bond_dissociation_enthalpy_kj_per_mol": 411.4}
{"bond": "C-C", "radicals_formed": "[CH2]C(O)C#N + N[C]=O", "bond_dissociation_enthalpy_kj_per_mol": 382.1}
{"bond": "C-O", "radicals_formed": "N#C[CH]CC(N)=O + [OH] (hydroxyl radical)", "bond_dissociation_enthalpy_kj_per_mol": 365.5}
{"bond": "C-H", "radicals_formed": "N#C[C](O)CC(N)=O + [H] (hydrogen atom)", "bond_dissociation_enthalpy_kj_per_mol": 356.2}
{"bond": "C-C", "radicals_formed": "N#C[CH]O + [CH2]C(N)=O", "bond_dissociation_enthalpy_kj_per_mol": 323.9}

**O=COC(F)(F)F**

{"bond": "C-F", "radicals_formed": "O=CO[C](F)F + [F] (fluorine atom)", "bond_dissociation_enthalpy_kj_per_mol": 531.6}
{"bond": "C-O", "radicals_formed": "[CH]=O (formyl radical) + [O]C(F)(F)F", "bond_dissociation_enthalpy_kj_per_mol": 428.0}
{"bond": "C-O", "radicals_formed": "[O]C=O + F[C](F)F", "bond_dissociation_enthalpy_kj_per_mol": 419.3}
{"bond": "C-H", "radicals_formed": "O=[C]OC(F)(F)F + [H] (hydrogen atom)", "bond_dissociation_enthalpy_kj_per_mol": 412.0}